**Enthalpies of homolysis, calculated (gas phase, 298.15 K, some bonds left out, from a machine-learned potential, ±0.4 kcal/mol)**

CS(=O)CO

| bond | radicals formed | enthalpy of homolysis (kcal/mol) |
| --- | --- | --- |
| C-S | methyl radical ([CH3]) + O=[S]CO | 57.0 |
| C-S | C[S]=O + [CH2]O | 53.0 |
| C-O | [CH2]S(C)=O + hydroxyl radical ([OH]) | 96.0 |
| C-H | [CH2]S(=O)CO + hydrogen atom ([H]) | 102.5 |
| C-H | CS(=O)[CH]O + hydrogen atom ([H]) | 93.3 |

CSCO

| bond | radicals formed | enthalpy of homolysis (kcal/mol) |
| --- | --- | --- |
| C-S | methyl radical ([CH3]) + OC[S] | 74.3 |
| C-S | C[S] + [CH2]O | 71.5 |
| C-O | [CH2]SC + hydroxyl radical ([OH]) | 88.1 |
| C-H | [CH2]SCO + hydrogen atom ([H]) | 94.8 |
| C-H | CS[CH]O + hydrogen atom ([H]) | 93.0 |
| O-H | CSC[O] + hydrogen atom ([H]) | 104.6 |

C[Si](C)(C)CO

| bond | radicals formed | enthalpy of homolysis (kcal/mol) |
| --- | --- | --- |
| C-Si | methyl radical ([CH3]) + C[Si](C)CO | 92.9 |
| C-Si | C[Si](C)C + [CH2]O | 83.0 |
| C-O | [CH2][Si](C)(C)C + hydroxyl radical ([OH]) | 87.2 |
| C-H | [CH2][Si](C)(C)CO + hydrogen atom ([H]) | 101.1 |
| C-H | C[Si](C)(C)[CH]O + hydrogen atom ([H]) | 90.2 |
| O-H | C[Si](C)(C)C[O] + hydrogen atom ([H]) | 94.7 |

N#CCO

| bond | radicals formed | enthalpy of homolysis (kcal/mol) |
| --- | --- | --- |
| C-C | [C]#N + [CH2]O | 113.4 |
| C-O | [CH2]C#N + hydroxyl radical ([OH]) | 83.3 |
| C-H | N#C[CH]O + hydrogen atom ([H]) | 86.7 |
| O-H | N#CC[O] + hydrogen atom ([H]) | 107.3 |

O=[N+]([O-])CO

| bond | radicals formed | enthalpy of homolysis (kcal/mol) |
| --- | --- | --- |
| C-O | [CH2][N+](=O)[O-] + hydroxyl radical ([OH]) | 96.5 |
| C-H | O=[N+]([O-])[CH]O + hydrogen atom ([H]) | 87.0 |
| O-H | [O]C[N+](=O)[O-] + hydrogen atom ([H]) | 108.4 |
| C-N | O=[N+][O-] + [CH2]O | 60.2 |

OCB(O)O

| bond | radicals formed | enthalpy of homolysis (kcal/mol) |
| --- | --- | --- |
| C-O | hydroxyl radical ([OH]) + [CH2]B(O)O | 89.4 |
| C-B | [CH2]O + O[B]O | 100.1 |
| B-O | O[B]CO + hydroxyl radical ([OH]) | 151.6 |
| O-H | [O]CB(O)O + hydrogen atom ([H]) | 102.9 |
| C-H | O[CH]B(O)O + hydrogen atom ([H]) | 86.6 |
| O-H | [O]B(O)CO + hydrogen atom ([H]) | 116.1 |

OCC(F)(F)F

| bond | radicals formed | enthalpy of homolysis (kcal/mol) |
| --- | --- | --- |
| C-O | hydroxyl radical ([OH]) + [CH2]C(F)(F)F | 95.1 |
| C-C | [CH2]O + F[C](F)F | 96.0 |
| C-F | OC[C](F)F + fluorine atom ([F]) | 127.5 |
| O-H | [O]CC(F)(F)F + hydrogen atom ([H]) | 107.5 |
| C-H | O[CH]C(F)(F)F + hydrogen atom ([H]) | 96.6 |

OCC(F)F

| bond | radicals formed | enthalpy of homolysis (kcal/mol) |
| --- | --- | --- |
| C-O | hydroxyl radical ([OH]) + [CH2]C(F)F | 95.8 |
| C-C | [CH2]O + F[CH]F | 92.1 |
| C-F | OC[CH]F + fluorine atom ([F]) | 121.3 |
| O-H | [O]CC(F)F + hydrogen atom ([H]) | 107.5 |
| C-H | O[CH]C(F)F + hydrogen atom ([H]) | 97.0 |
| C-H | OC[C](F)F + hydrogen atom ([H]) | 102.7 |